Conformers of CC(=O)N[C@H]1C[C@H](F)C[C@@H](C(C)=O)N1C=O, computed (gas phase, atoms numbered as in the SMILES, hydrogens last, ±0.4 kJ/mol):

conformer: shape, energy above the lowest (kJ/mol)
- 1: C1-C2-N4-C5 176°; C2-N4-C5-C6 85°; C9-C10-C11-C12 -87°; C10-N14-C15-O16 -3°; hydrogen bond N4-H···O13 1.96 Å, 0.0
- 2: C1-C2-N4-C5 -167°; C2-N4-C5-C6 -53°; C9-C10-C11-C12 -27°; C10-N14-C15-O16 164°, 13.2
- 3: C1-C2-N4-C5 175°; C2-N4-C5-C6 140°; C9-C10-C11-C12 -79°; C10-N14-C15-O16 2°; hydrogen bond N4-H···O13 2.17 Å, 15.1
- 4: C1-C2-N4-C5 175°; C2-N4-C5-C6 80°; C9-C10-C11-C12 -71°; C10-N14-C15-O16 174°; hydrogen bond N4-H···O13 1.99 Å, 18.4
- 5: C1-C2-N4-C5 5°; C2-N4-C5-C6 89°; C9-C10-C11-C12 -92°; C10-N14-C15-O16 -3°; hydrogen bond N4-H···O13 2.01 Å, 25.7